**Computed acidities of CC(Cl)CS(C)(=O)=O (gas phase, 298.15 K, ±0.5 kcal/mol)**

| ion formed | atom | deprotonation enthalpy (kcal/mol) |
| --- | --- | --- |
| [CH2-]S(=O)(=O)CC(C)Cl | C | 359.4 |